# Geometry, calculated (isolated molecules, Å, at the energy minimum)

## C#Cc1cnc([C@@H](O)[C@@H]2CC[C@@H](OC)C2)nc1N(C(C)=O)C(C)C, C18H25N3O3

Rotational constants (GHz): 0.474, 0.128, 0.119

49
C#Cc1cnc([C@@H](O)[C@@H]2CC[C@@H](OC)C2)nc1N(C(C)=O)C(C)C C18H25N3O3
H 2.0564 0.6685 -0.5052
C -1.5270 -1.4746 3.2243
H -0.3466 -2.2837 4.8898
H 3.3897 -1.6937 -2.0455
H -1.5979 -2.4807 2.8076
C 2.2184 0.0282 -2.5774
C -0.3541 -1.4343 4.1979
C -0.1106 0.7361 -2.0813
H 0.8334 -0.7930 1.1744
C 0.4232 -0.4659 2.1302
H 2.5027 1.9587 -1.6364
N -1.9492 1.3638 -0.1441
H -1.5075 0.5074 2.3670
H -1.1675 -1.0313 6.6485
C -0.8853 0.4242 -4.7792
H 3.6798 0.7240 -1.1796
H 2.0394 -2.0489 -3.1279
H -1.5725 -0.1113 -4.1251
C -0.6235 2.0366 -2.0228
C 0.8435 -1.4140 3.2639
C -1.3681 0.1660 -0.2635
C -1.1259 -0.4838 2.1224
H -0.7057 -2.0231 -0.3952
H 2.8449 0.2630 -3.4355
H -0.9916 0.0645 -5.7966
C 0.5499 0.2054 -4.3693
C 0.1683 3.9581 -3.6351
H 1.7480 -1.0986 3.7796
H -1.1353 1.4832 -4.7474
H -1.1178 0.7405 6.5220
C -1.5712 2.2817 -1.0228
H -2.3023 -0.1802 5.5794
H -2.4840 -1.2296 3.6832
H 1.7395 -1.7261 -1.4100
C 2.6292 0.9017 -1.4033
C -1.2811 -0.1804 5.9692
O 1.4040 -0.1310 -5.1663
H -2.0188 3.2635 -0.9363
C -1.7204 -0.8765 0.7663
O -1.2792 -2.1552 0.3700
C -0.1916 3.0713 -2.9004
H 0.7852 0.5431 2.3204
H 0.9968 -2.4210 2.8746
N -0.4845 -0.1862 -1.1945
C 2.3501 -1.4554 -2.2701
H -2.8100 -0.8935 0.8557
N 0.8545 0.3727 -3.0332
H 0.4920 4.7339 -4.2845
O -0.3195 -0.2241 4.9418

## C#Cc1cnc([C@@H](O)[C@@H]2CC[C@H](OC)C2)nc1N(C(C)=O)C(C)C, C18H25N3O3

Rotational constants (GHz): 0.355, 0.193, 0.189

49
C#Cc1cnc([C@@H](O)[C@@H]2CC[C@H](OC)C2)nc1N(C(C)=O)C(C)C C18H25N3O3
H 3.1509 -1.6465 0.4258
H -0.7870 0.2192 4.9245
C 1.3700 2.4117 -0.2397
C -2.0621 -1.9093 1.1628
C 1.0948 -1.4164 -2.6366
C 1.0377 -4.0122 2.0015
H -1.0587 1.6459 -0.9158
H 0.1874 -1.0029 4.1029
H 3.2599 2.0625 -0.2831
C 1.4244 1.6578 -2.7153
H -2.8471 1.2138 3.7306
H -2.5486 -2.8591 -0.6498
H 0.9747 3.6109 -1.9037
C -0.9409 1.5797 -3.0661
H -1.3044 -1.5982 -0.8413
H 0.1945 0.6782 3.5384
H -0.8887 -3.1605 -0.1213
H 0.8973 -2.2430 -1.9578
N 2.3628 0.2337 0.1063
O 2.7111 2.8541 -0.2326
C -0.7457 2.2973 -1.7299
H -0.9598 2.2981 -3.8881
C 1.1131 -1.5410 1.1025
N -1.1787 -1.0615 1.8038
H 0.4732 0.3748 -4.2240
H -3.3221 0.5497 2.1640
C 0.7720 2.5706 -1.6486
O -3.1200 -2.2104 1.6817
H -2.2387 -1.1759 3.5360
C -2.4708 0.8120 2.7895
C -1.6189 -0.4185 3.0601
C 2.2728 -1.0223 0.5304
C 1.0669 -2.8781 1.5904
C -0.4274 -0.1153 3.9530
H 2.2785 1.1015 -2.3303
C 0.0288 -0.6547 1.2143
H -1.8840 1.5793 2.2877
N 0.1295 0.6114 0.8260
H 1.7859 2.2563 -3.5513
C -1.6692 -2.4051 -0.2057
H 1.0036 -5.0084 2.3680
O 0.1609 -0.4011 -2.3446
H -1.3275 3.2148 -1.6584
H 0.9815 -1.7646 -3.6677
H 0.8020 3.0434 0.4457
H -1.8475 0.9793 -3.1127
H 2.1244 -1.0772 -2.4913
C 1.2791 0.9963 0.2715
C 0.3100 0.7301 -3.2017

## OCCCCOc1ccccc1, C10H14O2

Rotational constants (GHz): 2.033, 0.498, 0.429

26
OCCCCOc1ccccc1 C10H14O2
H -0.0485 1.9022 -3.9087
H 1.6087 -1.5271 0.1303
H -0.9099 -1.1383 1.0674
C 1.5048 -1.4250 2.2867
H 1.0897 1.5276 -1.7423
O 2.8648 -0.0299 0.8049
H -1.4130 0.4130 1.7677
H 0.9613 0.6302 2.6821
C -2.6092 0.5317 -2.1783
C 0.4667 -0.3300 2.5273
C -0.5924 1.4610 -3.0856
C 2.2676 -1.3026 0.9739
H 2.1468 0.5699 0.5830
H -0.0741 -0.5533 3.4484
C -1.9751 0.3202 -0.9539
O 0.0727 0.5288 0.3441
H 1.0139 -2.4025 2.3055
H 3.0792 -2.0283 0.9579
H -2.5256 -0.1200 -0.1374
C -1.9293 1.0996 -3.2444
H -2.4296 1.2585 -4.1883
H 2.2189 -1.4088 3.1114
C -0.6407 0.6857 -0.8084
C -0.5534 -0.1655 1.4210
C 0.0520 1.2564 -1.8769
H -3.6462 0.2467 -2.2876